## Effects of one substituent, computed (isolated molecules, 298.15 K, from a machine-learned potential, ±0.5 kcal/mol)

### Deprotonation enthalpy

substituent: molecule | product | deprotonation enthalpy (kcal/mol)
formyl: O=CCOc1cccc(S)c1 | O=C[CH-]Oc1cccc(S)c1 | 350.5
acetyl: CC(=O)COc1cccc(S)c1 | CC(=O)[CH-]Oc1cccc(S)c1 | 354.6
methylsulfonyl: CS(=O)(=O)COc1cccc(S)c1 | CS(=O)(=O)[CH-]Oc1cccc(S)c1 | 356.7
methoxycarbonyl: COC(=O)COc1cccc(S)c1 | COC(=O)[CH-]Oc1cccc(S)c1 | 360.0
cyano: N#CCOc1cccc(S)c1 | N#C[CH-]Oc1cccc(S)c1 | 360.2

### Imine formation with methylamine with CN

mercapto: C=CCC(=O)CS | C=CCC(CS)=NC + O | -1.7
phenyl: C=CCC(=O)Cc1ccccc1 | C=CCC(Cc1ccccc1)=NC + O | -0.6
2-furyl: C=CCC(=O)Cc1ccco1 | C=CCC(Cc1ccco1)=NC + O | -0.5
amino: C=CCC(=O)CN | C=CCC(CN)=NC + O | -0.5
dimethylphosphino: C=CCC(=O)CP(C)C | C=CCC(CP(C)C)=NC + O | 0.2

### Loss of hydrogen from the alcohol

substituent: molecule | product | reaction enthalpy (kcal/mol)
phenyl: O=C(O)CCC(CO)c1ccccc1 | O=CC(CCC(=O)O)c1ccccc1 + [H][H] | 17.0
H: O=C(O)CCCCO | O=CCCCC(=O)O + [H][H] | 17.6
methyl: CC(CO)CCC(=O)O | CC(C=O)CCC(=O)O + [H][H] | 18.5
phenoxy: O=C(O)CCC(CO)Oc1ccccc1 | O=CC(CCC(=O)O)Oc1ccccc1 + [H][H] | 19.6
cyano: N#CC(CO)CCC(=O)O | N#CC(C=O)CCC(=O)O + [H][H] | 22.5